# Enthalpies of homolysis of CSc1noc(C)n1, calculated (gas phase, 298.15 K, ±0.02 eV)

bond: radicals formed, enthalpy of homolysis (eV)
C-C: CSc1n[c]on1 + [CH3], 4.968
C-H: [CH2]Sc1noc(C)n1 + [H], 4.168
C-S: C[S] + Cc1n[c]no1, 4.066
C-H: [CH2]c1nc(SC)no1 + [H], 4.064
C-S: [CH3] + Cc1nc([S])no1, 3.226